**Molecules in contact (calculated, gas phase, best geometry found, against the relaxed molecules far apart, ±0.1 kcal/mol)**

pair: interaction energy (kcal/mol); closest contact
methoxide, C[O-] with butane, CCCC: -10.4; O···H 2.10 Å